Enthalpies of isomers (calculated, gas phase, 298.15 K)

C12H16N2Si (±3 kJ/mol)

isomer	enthalpy above the lowest of these (kJ/mol)
C[Si](C)(C)/C=N/Cc1ccc(C#N)cc1	137.6
C[Si](C)(C)c1cc(-c2ccccc2)n[nH]1	65.6
C[Si](C)(C)c1ccc(-c2ccncc2)[nH]1	51.7
C[Si](C)(C)c1cccc2cc(N)ncc12	0.0

C8H6ClN5O (±3 kJ/mol)

isomer	enthalpy above the lowest of these (kJ/mol)
O/N=C\c1nnc(CCl)c2cncnc12	224.0
O=C(Nc1cccnn1)c1[nH]cnc1Cl	0.0

C3H7PS (±0.6 kJ/mol)

isomer	enthalpy above the lowest of these (kJ/mol)
CS/C=C\P	2.0
CS/C=C/P	0.0

C9H13ClO (±0.9 kJ/mol)

isomer	enthalpy above the lowest of these (kJ/mol)
C=CO[C@@H](/C=C/C1CC1)CCl	3.3
C=CO[C@@H](/C=C\C1CC1)CCl	0.0

C9H20OSi (±0.9 kJ/mol)

isomer	enthalpy above the lowest of these (kJ/mol)
CC(C)(C)/C=C\O[Si](C)(C)C	1.1
CC(C)(C)/C=C/O[Si](C)(C)C	0.0

C13H17NO2 (±1.1 kJ/mol)

isomer	enthalpy above the lowest of these (kJ/mol)
CN(C)[C@@H]1C[C@@H](Cc2ccccc2)C(=O)O1	2.9
CN(C)[C@@H]1C[C@H](Cc2ccccc2)C(=O)O1	0.0

C12H19N5O3S2 (±1.3 kJ/mol)

isomer	enthalpy above the lowest of these (kJ/mol)
CS[C@@]1(N(CC=O)[C@H](N)c2c[nH]nc2C(=O)CS)C[C@@H]1NO	4.0
CS[C@@]1(N(CC=O)[C@@H](N)c2c[nH]nc2C(=O)CS)C[C@@H]1NO	3.1
CS[C@@]1(N(CC=O)[C@H](N)c2c[nH]nc2C(=O)CS)C[C@H]1NO	0.6
CS[C@@]1(N(CC=O)[C@@H](N)c2c[nH]nc2C(=O)CS)C[C@H]1NO	0.0

C14H20N6O3S (±4 kJ/mol)

isomer	enthalpy above the lowest of these (kJ/mol)
Cc1cc(NS(=O)(=O)[C@@]23CCC[C@@H]2NCOC3)nc(C#CNN)n1	380.8
CN[C@@]12CCC[C@@H]1[C@@H](S(=O)(=O)Nc1cccc3n[nH]nc13)OCN2	223.8
C[C@@]1(NN)CS[C@@](C)(CCO)c2[nH]c(C(=O)Nc3ncno3)cc21	219.1
CC(C)Cc1ccnc(N(C(=O)N(C)C)S(=O)(=O)c2ncn[nH]2)c1	116.1
COc1ncsc1CCCN(C)c1[nH]c(NC(C)=O)nc1C(N)=O	0.0